Calculated enthalpies of isomers (isolated molecules, 298.15 K, from a machine-learned potential, ±0.01 eV)

C7H11F3O2

isomer,relative enthalpy (eV)
OC[C@@H]1CCC[C@@H](C(F)(F)F)O1,0.113
OC[C@@H]1CCC[C@H](C(F)(F)F)O1,0.000

C6H12O2

isomer,relative enthalpy (eV)
CC/C=C(/O)CCO,0.086
CC/C=C(\O)CCO,0.000

C17H29N3OSi

isomer,relative enthalpy (eV)
CC(C)C[Si](C)(C)[C@@]12CC[C@H]1O[C@@H](CNc1cccnn1)C2,1.531
CC(C)C[Si](C)(C)[C@@]12CC[C@@H]1O[C@H](CNc1cccnn1)C2,0.114
CC(C)C[Si](C)(C)[C@@]12CC[C@@H]1O[C@@H](CNc1cccnn1)C2,0.000

C5H8F3NO

isomer,relative enthalpy (eV)
N[C@@H]1CC[C@@H]1OC(F)(F)F,0.080
N[C@@H]1CC[C@H]1OC(F)(F)F,0.000

C14H20F3N3OS

isomer,relative enthalpy (eV)
CCC(C)(C)[C@@H](S)[C@H]1c2nc(O)ncc2[C@@]1(CN)C(F)(F)F,0.098
CCC(C)(C)[C@@H](S)[C@H]1c2nc(O)ncc2[C@]1(CN)C(F)(F)F,0.081
CCC(C)(C)[C@@H](S)[C@@H]1c2nc(O)ncc2[C@]1(CN)C(F)(F)F,0.060
CCC(C)(C)[C@@H](S)[C@@H]1c2nc(O)ncc2[C@@]1(CN)C(F)(F)F,0.000

C11H12N2O3

isomer,relative enthalpy (eV)
COc1ccc([C@@H]2C(=O)NC(=O)[C@@H]2N)cc1,0.041
COc1ccc([C@@H]2C(=O)NC(=O)[C@H]2N)cc1,0.000

C6H10ClF

isomer,relative enthalpy (eV)
F[C@@H]1CCCC[C@@H]1Cl,0.016
F[C@@H]1CCCC[C@H]1Cl,0.000

C12H13N5O3

isomer,relative enthalpy (eV)
O=C(Nc1ccc(CCO)cc1)c1n[nH]nc1/C=N\O,0.063
O=C(Nc1ccc(CCO)cc1)c1n[nH]nc1/C=N/O,0.000